Relaxed molecules, computed positions (Å). Atoms in the order of the SMILES, hydrogens last

Cc1ccc(CC(=O)/N=C\B(O)O)cc1

atom	x (Å)	y (Å)	z (Å)
C1	-0.15	-2.98	-2.10
C2	-0.52	-1.93	-1.09
C3	-1.33	-0.86	-1.43
C4	-1.65	0.13	-0.50
C5	-1.16	0.06	0.80
C6	-1.43	1.16	1.80
C7	-0.20	2.03	1.88
O8	0.57	2.01	2.82
N9	-0.04	2.89	0.79
C10	0.87	2.69	-0.09
B11	1.95	1.52	-0.12
O12	2.33	1.10	-1.35
O13	2.50	0.99	1.00
C14	-0.35	-1.02	1.15
C15	-0.04	-2.00	0.22
H16	-0.85	-3.00	-2.93
H17	0.84	-2.78	-2.51
H18	-0.12	-3.97	-1.65
H19	-1.72	-0.79	-2.44
H20	-2.28	0.96	-0.80
H21	-2.28	1.76	1.48
H22	-1.62	0.76	2.79
H23	0.89	3.43	-0.90
H24	2.99	0.40	-1.30
H25	2.15	1.37	1.81
H26	0.04	-1.09	2.16
H27	0.59	-2.83	0.51

Angles: C1–C2–C3 121°, C1–C2–C15 121°, C3–C2–C15 118°, C2–C3–C4 121°, C3–C4–C5 120°, C4–C5–C6 121°, C4–C5–C14 119°, C6–C5–C14 120°, C5–C6–C7 108°, C6–C7–O8 123°, C6–C7–N9 114°, O8–C7–N9 123°, C7–N9–C10 121°, N9–C10–B11 128°, C10–B11–O12 116°, C10–B11–O13 123°, O12–B11–O13 121°, C5–C14–C15 121°, C2–C15–C14 121°

N9=C10 Z: C7 and B11 on the same side

O=C1C[C@H](Cl)C(=O)N1

atom	x (Å)	y (Å)	z (Å)
O1	2.40	-0.76	-0.33
C2	1.24	-0.47	-0.19
C3	0.58	0.87	-0.48
C4	-0.85	0.72	0.02
Cl5	-1.14	1.64	1.52
C6	-1.01	-0.76	0.35
O7	-2.02	-1.34	0.64
N8	0.25	-1.33	0.24
H9	1.13	1.67	0.01
H10	0.61	1.03	-1.55
H11	-1.61	1.03	-0.69
H12	0.42	-2.30	0.45

Angles: O1–C2–C3 127°, O1–C2–N8 125°, C3–C2–N8 107°, C2–C3–C4 105°, C3–C4–Cl5 112°, C3–C4–C6 105°, Cl5–C4–C6 108°, C4–C6–O7 128°, C4–C6–N8 107°, O7–C6–N8 126°, C2–N8–C6 115°

C4 [C@H]: H11, Cl5, C6 anticlockwise seen from C3

CN(C)C=C=Cc1ccc(C(F)(F)F)cc1

atom	x (Å)	y (Å)	z (Å)
C1	-3.78	0.21	-2.91
N2	-2.50	0.01	-2.23
C3	-2.06	-1.36	-2.23
C4	-2.41	0.66	-1.00
C5	-1.84	0.18	0.09
C6	-1.15	-0.23	1.13
C7	0.30	-0.02	1.29
C8	1.07	0.61	0.31
C9	2.43	0.79	0.49
C10	3.04	0.34	1.66
C11	4.52	0.54	1.82
F12	4.97	0.11	3.00
F13	4.85	1.84	1.72
F14	5.21	-0.10	0.87
C15	2.29	-0.28	2.65
C16	0.93	-0.46	2.46
H17	-3.69	-0.13	-3.94
H18	-4.03	1.27	-2.91
H19	-4.59	-0.34	-2.43
H20	-2.70	-2.00	-1.61
H21	-1.04	-1.42	-1.84
H22	-2.07	-1.74	-3.25
H23	-2.85	1.65	-0.97
H24	-1.65	-0.75	1.94
H25	0.59	0.95	-0.60
H26	3.02	1.27	-0.28
H27	2.77	-0.63	3.55
H28	0.34	-0.95	3.23

Angles: C1–N2–C3 113°, C1–N2–C4 114°, C3–N2–C4 115°, N2–C4–C5 126°, C4–C5–C6 174°, C5–C6–C7 124°, C6–C7–C8 122°, C6–C7–C16 119°, C8–C7–C16 119°, C7–C8–C9 121°, C8–C9–C10 120°, C9–C10–C11 119°, C9–C10–C15 120°, C11–C10–C15 121°, C10–C11–F12 113°, C10–C11–F13 111°, C10–C11–F14 112°, F12–C11–F13 107°, F12–C11–F14 107°, F13–C11–F14 106°, C10–C15–C16 119°, C7–C16–C15 121°

O=C(CO)OC(F)(F)F

atom	x (Å)	y (Å)	z (Å)
O1	0.86	0.81	0.85
C2	0.06	0.37	0.08
C3	-0.91	1.19	-0.71
O4	-0.74	2.55	-0.46
O5	-0.10	-0.96	-0.19
C6	0.70	-1.87	0.46
F7	1.98	-1.67	0.18
F8	0.54	-1.81	1.77
F9	0.35	-3.06	0.04
H10	-1.92	0.86	-0.45
H11	-0.76	0.97	-1.77
H12	-0.06	2.63	0.21

Angles: O1–C2–C3 125°, O1–C2–O5 124°, C3–C2–O5 111°, C2–C3–O4 111°, C2–O5–C6 119°, O5–C6–F7 111°, O5–C6–F8 112°, O5–C6–F9 107°, F7–C6–F8 109°, F7–C6–F9 109°, F8–C6–F9 109°

COc1ccc(/C=C/C=N\C(F)F)cc1

atom	x (Å)	y (Å)	z (Å)
C1	-2.17	-4.59	-0.48
O2	-2.54	-3.23	-0.35
C3	-1.54	-2.32	-0.28
C4	-0.18	-2.63	-0.33
C5	0.75	-1.61	-0.24
C6	0.37	-0.27	-0.11
C7	1.40	0.75	-0.01
C8	1.22	2.07	0.20
C9	2.37	2.96	0.28
N10	2.40	4.21	0.52
C11	1.17	4.87	0.77
F12	0.35	4.83	-0.32
F13	1.41	6.17	1.03
C14	-1.00	0.02	-0.07
C15	-1.94	-0.99	-0.16
H16	-1.57	-4.92	0.37
H17	-3.10	-5.15	-0.51
H18	-1.61	-4.76	-1.41
H19	0.15	-3.65	-0.42
H20	1.81	-1.85	-0.28
H21	2.42	0.40	-0.12
H22	0.22	2.49	0.30
H23	3.33	2.48	0.12
H24	0.62	4.46	1.62
H25	-1.34	1.04	0.02
H26	-3.00	-0.77	-0.13

Angles: C1–O2–C3 117°, O2–C3–C4 125°, O2–C3–C15 116°, C4–C3–C15 120°, C3–C4–C5 119°, C4–C5–C6 122°, C5–C6–C7 119°, C5–C6–C14 118°, C7–C6–C14 123°, C6–C7–C8 127°, C7–C8–C9 120°, C8–C9–N10 129°, C9–N10–C11 118°, N10–C11–F12 112°, N10–C11–F13 109°, F12–C11–F13 107°, C6–C14–C15 121°, C3–C15–C14 120°

C7=C8 E: C6 and C9 on opposite sides
C9=N10 Z: C8 and C11 on the same side

NC(=O)/C=C/C=C\C=C/c1ccccc1

atom	x (Å)	y (Å)	z (Å)
N1	5.23	3.04	-1.92
C2	3.90	2.78	-1.90
O3	3.09	3.46	-2.51
C4	3.51	1.62	-1.06
C5	2.22	1.26	-0.96
C6	1.77	0.14	-0.16
C7	0.49	-0.28	-0.05
C8	-0.65	0.29	-0.74
C9	-1.94	-0.03	-0.53
C10	-2.49	-0.93	0.49
C11	-3.56	-1.76	0.17
C12	-4.11	-2.63	1.11
C13	-3.59	-2.67	2.40
C14	-2.54	-1.83	2.74
C15	-1.99	-0.96	1.80
H16	5.90	2.41	-1.51
H17	5.56	3.76	-2.54
H18	4.28	1.07	-0.53
H19	1.50	1.86	-1.51
H20	2.53	-0.40	0.38
H21	0.29	-1.13	0.59
H22	-0.44	1.00	-1.54
H23	-2.68	0.39	-1.21
H24	-3.97	-1.73	-0.84
H25	-4.93	-3.27	0.83
H26	-4.02	-3.34	3.13
H27	-2.15	-1.83	3.75
H28	-1.20	-0.29	2.09

Angles: N1–C2–O3 122°, N1–C2–C4 115°, O3–C2–C4 123°, C2–C4–C5 120°, C4–C5–C6 123°, C5–C6–C7 125°, C6–C7–C8 126°, C7–C8–C9 126°, C8–C9–C10 128°, C9–C10–C11 120°, C9–C10–C15 122°, C11–C10–C15 118°, C10–C11–C12 121°, C11–C12–C13 120°, C12–C13–C14 120°, C13–C14–C15 121°, C10–C15–C14 120°

C4=C5 E: C2 and C6 on opposite sides
C6=C7 Z: C5 and C8 on the same side
C8=C9 Z: C7 and C10 on the same side